**Calculated bond lengths and angles of COC/C=C/C=C\S (isolated molecules, atoms numbered as in the SMILES, hydrogens last)**

bond	length (Å)
C1-O2	1.411
O2-C3	1.417
C3-C4	1.495
C4=C5	1.340
C5-C6	1.449
C6=C7	1.343
C7-S8	1.756

angle	value (degrees)
C1-O2-C3	112.2
O2-C3-C4	112.5
C3-C4-C5	124.0
C4-C5-C6	123.7
C5-C6-C7	125.0
C6-C7-S8	123.5